Conformers, computed (isolated molecules, atoms numbered as in the SMILES, hydrogens last, from a machine-learned potential, ±0.004 eV)

O=[N+]([O-])[C@H]1CC[C@@H]1c1ccncc1

| conformer | shape | energy above the lowest (eV) |
| --- | --- | --- |
| 1 | O1-N2-C4-C5 -130°; C6-C7-C8-C9 -157° | 0.000 |
| 2 | O1-N2-C4-C5 77°; C6-C7-C8-C9 155° | 0.017 |
| 3 | O1-N2-C4-C5 161°; C6-C7-C8-C9 161° | 0.099 |

O=[N+]([O-])c1ccc([C@H]2CC[C@H]2Br)cc1

| conformer | shape | energy above the lowest (eV) |
| --- | --- | --- |
| 1 | O1-N2-C4-C5 0°; C6-C7-C8-C9 -162° | 0.000 |
| 2 | O1-N2-C4-C5 178°; C6-C7-C8-C9 -17° | 0.004 |

O=[N+]([O-])c1ccc([C@H]2CC[C@@H]2Br)cc1

| conformer | shape | energy above the lowest (eV) |
| --- | --- | --- |
| 1 | O1-N2-C4-C5 -180°; C6-C7-C8-C9 -143° | 0.000 |
| 2 | O1-N2-C4-C5 -180°; C6-C7-C8-C9 -22° | 0.129 |

O=[N+]([O-])c1ccc([C@H]2CC[C@@H]2O)cc1

| conformer | shape | energy above the lowest (eV) |
| --- | --- | --- |
| 1 | O1-N2-C4-C5 -180°; C6-C7-C8-C9 -149°; C10-C11-O12-H23 -49° | 0.000 |
| 2 | O1-N2-C4-C5 180°; C6-C7-C8-C9 -48°; C10-C11-O12-H23 173° | 0.010 |
| 3 | O1-N2-C4-C5 -179°; C6-C7-C8-C9 149°; C10-C11-O12-H23 -175° | 0.146 |
| 4 | O1-N2-C4-C5 -180°; C6-C7-C8-C9 163°; C10-C11-O12-H23 72° | 0.149 |
| 5 | O1-N2-C4-C5 1°; C6-C7-C8-C9 -23°; C10-C11-O12-H23 -41° | 0.185 |

O=[N+]([O-])c1ccc([C@H]2CC[C@H]2[N+](=O)[O-])cc1

| conformer | shape | energy above the lowest (eV) |
| --- | --- | --- |
| 1 | O1-N2-C4-C5 179°; C6-C7-C8-C9 -163°; C10-C11-N12-O13 -154° | 0.000 |
| 2 | O1-N2-C4-C5 -1°; C6-C7-C8-C9 166°; C10-C11-N12-O13 -179° | 0.008 |

OB(O)[C@H]1CC[C@H]1C(F)F

| conformer | shape | energy above the lowest (eV) |
| --- | --- | --- |
| 1 | H11-O1-B2-O3 -173°; O1-B2-O3-H12 2°; O1-B2-C4-C5 -173°; C6-C7-C8-F9 166° | 0.000 |
| 2 | H11-O1-B2-O3 -1°; O1-B2-O3-H12 178°; O1-B2-C4-C5 -153°; C6-C7-C8-F9 52° | 0.007 |
| 3 | H11-O1-B2-O3 -177°; O1-B2-O3-H12 -1°; O1-B2-C4-C5 -132°; C6-C7-C8-F9 -65° | 0.017 |